Computed isomers (isolated molecules, 298.15 K, machine-learned potential, ±0.01 eV):

**C12H24OSi**

{"isomer": "C[Si](C)(C)[C@]12CCC[C@@H]1[C@H](CCO)C2", "relative_enthalpy_ev": 1.378}
{"isomer": "C[Si](C)(C)[C@]12CCC[C@@H]1[C@@H](CCO)C2", "relative_enthalpy_ev": 1.107}
{"isomer": "C[Si](C)(C)[C@]12CCC[C@H]1[C@@H](CCO)C2", "relative_enthalpy_ev": 0.025}
{"isomer": "C[Si](C)(C)[C@]12CCC[C@H]1[C@H](CCO)C2", "relative_enthalpy_ev": 0.000}

**C11H18**

{"isomer": "CC[C@H]1C[C@H]1/C=C\\C1CCC1", "relative_enthalpy_ev": 0.040}
{"isomer": "CC[C@H]1C[C@@H]1/C=C\\C1CCC1", "relative_enthalpy_ev": 0.013}
{"isomer": "CC[C@H]1C[C@H]1/C=C/C1CCC1", "relative_enthalpy_ev": 0.006}
{"isomer": "CC[C@H]1C[C@@H]1/C=C/C1CCC1", "relative_enthalpy_ev": 0.000}

**C8H11NS**

{"isomer": "CC/C(=N/C)c1cccs1", "relative_enthalpy_ev": 0.082}
{"isomer": "CC/C(=N\\C)c1cccs1", "relative_enthalpy_ev": 0.000}

**C6H11N**

{"isomer": "C=C=CCN(C)C", "relative_enthalpy_ev": 1.456}
{"isomer": "CCC=C=CCN", "relative_enthalpy_ev": 0.934}
{"isomer": "CC(C)C=C=CN", "relative_enthalpy_ev": 0.814}
{"isomer": "C/C=C/C=C/CN", "relative_enthalpy_ev": 0.282}
{"isomer": "C/C=C/C=N/CC", "relative_enthalpy_ev": 0.129}
{"isomer": "C=C/C=N/C(C)C", "relative_enthalpy_ev": 0.124}
{"isomer": "CC/C=C/C=C/N", "relative_enthalpy_ev": 0.085}
{"isomer": "CC(C)/C=C/C=N", "relative_enthalpy_ev": 0.000}

**C11H21P**

{"isomer": "CP(C)[C@H]1C[C@H]1/C=C\\C(C)(C)C", "relative_enthalpy_ev": 0.188}
{"isomer": "CP(C)[C@H]1C[C@@H]1/C=C\\C(C)(C)C", "relative_enthalpy_ev": 0.141}
{"isomer": "CP(C)[C@H]1C[C@H]1/C=C/C(C)(C)C", "relative_enthalpy_ev": 0.027}
{"isomer": "CP(C)[C@H]1C[C@@H]1/C=C/C(C)(C)C", "relative_enthalpy_ev": 0.000}

**C12H16BrClN6O2Si**

{"isomer": "COC(=O)[C@H](Br)[Si@@](C)(CCl)n1nnnc1[C@@H](C)c1cccnn1", "relative_enthalpy_ev": 0.023}
{"isomer": "COC(=O)[C@H](Br)[Si@](C)(CCl)n1nnnc1[C@H](C)c1cccnn1", "relative_enthalpy_ev": 0.015}
{"isomer": "COC(=O)[C@H](Br)[Si@](C)(CCl)n1nnnc1[C@@H](C)c1cccnn1", "relative_enthalpy_ev": 0.015}
{"isomer": "COC(=O)[C@H](Br)[Si@@](C)(CCl)n1nnnc1[C@H](C)c1cccnn1", "relative_enthalpy_ev": 0.000}